Conformers (calculated, gas phase, atoms numbered as in the SMILES, hydrogens last, machine-learned potential, ±0.004 eV)

CN(C)[C@H]1CCC[C@H](NC(=O)CCC[C@@H]2CCCCCCN2)[C@H]1N

conformer	shape	energy above the lowest (eV)
1	C1-N2-C4-C5 53°; C7-C8-N9-C10 160°; C8-N9-C10-O11 4°; N9-C10-C12-C13 -40°; C10-C12-C13-C14 -54°; N2 on C4 equatorial; N9 on C8 axial; N24 on C23 axial	0.000
2	C1-N2-C4-C5 170°; C7-C8-N9-C10 156°; C8-N9-C10-O11 -1°; N9-C10-C12-C13 -135°; C10-C12-C13-C14 65°; N2 on C4 equatorial; N9 on C8 axial; N24 on C23 axial	0.010
3	C1-N2-C4-C5 51°; C7-C8-N9-C10 80°; C8-N9-C10-O11 2°; N9-C10-C12-C13 114°; C10-C12-C13-C14 175°; N2 on C4 equatorial; N9 on C8 axial; N24 on C23 axial	0.061
4	C1-N2-C4-C5 58°; C7-C8-N9-C10 172°; C8-N9-C10-O11 16°; N9-C10-C12-C13 -128°; C10-C12-C13-C14 92°; N2 on C4 equatorial; N9 on C8 axial; N24 on C23 axial; hydrogen bond N24-H···N2 2.29 Å	0.073
5	C1-N2-C4-C5 55°; C7-C8-N9-C10 164°; C8-N9-C10-O11 -2°; N9-C10-C12-C13 139°; C10-C12-C13-C14 175°	0.158

CN(C)[C@H]1CCC[C@H](NC(=O)CCC[C@@H]2CCCCCCN2)[C@@H]1N

conformer	shape	energy above the lowest (eV)
1	C1-N2-C4-C5 146°; C7-C8-N9-C10 77°; C8-N9-C10-O11 -14°; N9-C10-C12-C13 163°; C10-C12-C13-C14 179°; N2 on C4 equatorial; N9 on C8 axial; N24 on C23 equatorial	0.000
2	C1-N2-C4-C5 -48°; C7-C8-N9-C10 96°; C8-N9-C10-O11 -12°; N9-C10-C12-C13 -117°; C10-C12-C13-C14 54°; hydrogen bond N9-H···N24 2.14 Å	0.000
3	C1-N2-C4-C5 -59°; C7-C8-N9-C10 53°; C8-N9-C10-O11 -11°; N9-C10-C12-C13 130°; C10-C12-C13-C14 -95°; hydrogen bond N9-H···N24 2.09 Å; hydrogen bond N24-H···N2 2.18 Å	0.079
4	C1-N2-C4-C5 -47°; C7-C8-N9-C10 75°; C8-N9-C10-O11 0°; N9-C10-C12-C13 -150°; C10-C12-C13-C14 67°	0.095
5	C1-N2-C4-C5 -61°; C7-C8-N9-C10 67°; C8-N9-C10-O11 -8°; N9-C10-C12-C13 -141°; C10-C12-C13-C14 -174°; hydrogen bond N9-H···N24 2.10 Å; hydrogen bond N24-H···N2 2.18 Å	0.226

O=C(/C=N\O)c1cc(CC[C@H]2CNCOC2)c2c(O)nncc2c1

conformer	shape	energy above the lowest (eV)
1	O1-C2-C3-N4 118°; C3-N4-O5-H26 -177°; O1-C2-C6-C7 -8°; C7-C8-C9-C10 -98°; C8-C9-C10-C11 -180°; C10 on C11 equatorial	0.000
2	O1-C2-C3-N4 -119°; C3-N4-O5-H26 177°; O1-C2-C6-C7 8°; C7-C8-C9-C10 -101°; C8-C9-C10-C11 61°; C10 on C11 equatorial	0.006
3	O1-C2-C3-N4 118°; C3-N4-O5-H26 -178°; O1-C2-C6-C7 169°; C7-C8-C9-C10 -96°; C8-C9-C10-C11 -176°; C10 on C11 equatorial	0.022

CC(=O)N[C@H]1CN(S(C)(=O)=O)CCO1

conformer	shape	energy above the lowest (eV)
1	C1-C2-N4-C5 -177°; C2-N4-C5-C6 145°; C6-N7-S8-C9 -69°; N4 on C5 axial; S8 on N7 equatorial	0.000
2	C1-C2-N4-C5 173°; C2-N4-C5-C6 83°; C6-N7-S8-C9 -83°; N4 on C5 equatorial; S8 on N7 equatorial	0.066
3	C1-C2-N4-C5 174°; C2-N4-C5-C6 81°; C6-N7-S8-C9 68°; N4 on C5 equatorial; S8 on N7 equatorial	0.067
4	C1-C2-N4-C5 -18°; C2-N4-C5-C6 164°; C6-N7-S8-C9 70°; N4 on C5 equatorial; S8 on N7 equatorial	0.075
5	C1-C2-N4-C5 177°; C2-N4-C5-C6 85°; C6-N7-S8-C9 -68°; N4 on C5 equatorial; S8 on N7 axial	0.097

COCC/C(O)=C\[C@H]1CO1

conformer	shape	energy above the lowest (eV)
1	C1-O2-C3-C4 -176°; O2-C3-C4-C5 67°; C3-C4-C5-O6 -57°; C4-C5-O6-H18 17°; C5-C7-C8-C9 163°; hydrogen bond O6-H···O2 1.87 Å	0.000
2	C1-O2-C3-C4 -176°; O2-C3-C4-C5 66°; C3-C4-C5-O6 -59°; C4-C5-O6-H18 18°; C5-C7-C8-C9 -117°; hydrogen bond O6-H···O2 1.89 Å	0.023
3	C1-O2-C3-C4 175°; O2-C3-C4-C5 -68°; C3-C4-C5-O6 56°; C4-C5-O6-H18 -15°; C5-C7-C8-C9 59°; hydrogen bond O6-H···O2 1.88 Å	0.075
4	C1-O2-C3-C4 -177°; O2-C3-C4-C5 68°; C3-C4-C5-O6 -54°; C4-C5-O6-H18 14°; C5-C7-C8-C9 54°; hydrogen bond O6-H···O2 1.87 Å	0.078

O=CC[C@H](O)c1ccco1

conformer	shape	energy above the lowest (eV)
1	O1-C2-C3-C4 5°; C2-C3-C4-O5 -62°; C3-C4-O5-H15 65°; C3-C4-C6-C7 121°; hydrogen bond O5-H···O1 2.13 Å	0.000
2	O1-C2-C3-C4 -15°; C2-C3-C4-O5 59°; C3-C4-O5-H15 -59°; C3-C4-C6-C7 140°; hydrogen bond O5-H···O1 2.07 Å	0.026
3	O1-C2-C3-C4 -129°; C2-C3-C4-O5 -169°; C3-C4-O5-H15 -169°; C3-C4-C6-C7 -1°	0.100
4	O1-C2-C3-C4 -18°; C2-C3-C4-O5 -74°; C3-C4-O5-H15 164°; C3-C4-C6-C7 109°	0.100

18
O=CC[C@H](O)c1ccco1 conformer 1, 0.000 eV
O 2.8885 -0.2404 1.9801
C 1.7575 -0.2111 2.4121
C 0.5354 -0.1000 1.5497
C 0.8608 -0.1606 0.0612
O 1.6962 0.9087 -0.3272
C -0.3755 -0.0604 -0.7616
C -0.7825 0.8124 -1.7125
C -2.0865 0.3720 -2.1190
C -2.3621 -0.7279 -1.3813
O -1.3258 -1.0108 -0.5401
H 1.5821 -0.2588 3.4999
H -0.1622 -0.8935 1.8295
H 0.0404 0.8472 1.7844
H 1.3502 -1.1194 -0.1455
H 2.5291 0.7707 0.1352
H -0.2192 1.6532 -2.0723
H -2.7262 0.8162 -2.8603
H -3.2002 -1.3972 -1.3324

18
O=CC[C@H](O)c1ccco1 conformer 2, 0.026 eV
O 1.5655 -1.6607 0.9000
C 2.0484 -0.5517 0.9432
C 1.2696 0.6956 1.2515
C -0.2439 0.5146 1.1606
O -0.7161 -0.4721 2.0494
C -0.6810 0.2118 -0.2399
C -1.6000 -0.6411 -0.7517
C -1.5722 -0.4510 -2.1728
C -0.6417 0.5022 -2.4089
O -0.0808 0.9219 -1.2383
H 3.1291 -0.4155 0.7688
H 1.5365 0.9984 2.2683
H 1.6074 1.4910 0.5850
H -0.7116 1.4473 1.4813
H -0.2612 -1.2865 1.8029
H -2.2155 -1.3155 -0.1851
H -2.1633 -0.9589 -2.9136
H -0.2693 0.9703 -3.3006

18
O=CC[C@H](O)c1ccco1 conformer 3, 0.100 eV
O -1.7801 -0.1719 -2.6012
C -1.3546 0.7343 -1.9276
C 0.1035 0.9676 -1.6504
C 0.3909 1.1466 -0.1705
O 1.7288 1.6171 -0.0676
C 0.1986 -0.1233 0.5824
C -0.1789 -1.3831 0.2506
C -0.1459 -2.1435 1.4657
C 0.2517 -1.2881 2.4355
O 0.4624 -0.0452 1.9203
H -2.0496 1.4673 -1.4778
H 0.3950 1.8972 -2.1454
H 0.6947 0.1539 -2.0650
H -0.2888 1.9028 0.2421
H 1.9839 1.5748 0.8574
H -0.4531 -1.7284 -0.7309
H -0.3839 -3.1842 1.5922
H 0.4253 -1.3940 3.4900

18
O=CC[C@H](O)c1ccco1 conformer 4, 0.100 eV
O 0.2190 0.5293 -3.5130
C 0.6903 1.2764 -2.6920
C 0.6478 1.0334 -1.2055
C -0.3970 0.0083 -0.8098
O -1.6533 0.6489 -0.9437
C -0.2074 -0.4667 0.5933
C -0.9015 -0.2648 1.7397
C -0.2016 -0.9911 2.7606
C 0.8587 -1.5700 2.1517
O 0.8737 -1.2623 0.8232
H 1.2188 2.1922 -3.0093
H 0.4563 1.9731 -0.6843
H 1.6437 0.6975 -0.9024
H -0.3198 -0.8405 -1.4947
H -2.3362 -0.0240 -0.9513
H -1.7913 0.3296 1.8400
H -0.4569 -1.0682 3.8021
H 1.6566 -2.2010 2.4952